Calculated bonds broken and formed (isolated molecules, 298.15 K, bond dissociation enthalpies in kcal/mol, ±0.6 kcal/mol)

O=[N+]([O-])CC#Cc1ccc(Cl)cc1 + C → CC#Cc1ccc(Cl)cc1 + C[N+](=O)[O-]: ΔH -2.0 kcal/mol
  broken: C-C in O=[N+]([O-])CC#Cc1ccc(Cl)cc1 118.0, C-H in C 104.7
  formed: C-C in CC#Cc1ccc(Cl)cc1 123.7, C-H in C[N+](=O)[O-] 101.0

O=[N+]([O-])c1ccc(C#CCC(F)(F)F)cc1 + O → O=[N+]([O-])c1ccc(O)cc1 + C#CCC(F)(F)F: ΔH 12.2 kcal/mol
  broken: C-C in O=[N+]([O-])c1ccc(C#CCC(F)(F)F)cc1 140.6, O-H in O 118.6
  formed: C-O in O=[N+]([O-])c1ccc(O)cc1 112.9, C-H in C#CCC(F)(F)F 134.1